**Vibrations of CNc1noc(/C=N\OC(=O)N[Si](C)(C)C)n1, C8H15N5O3Si (computed, isolated molecules, harmonic)**

Harmonic vibrations (cm^-1): 16, 32, 39, 47, 77, 94, 98, 133, 143, 144, 158, 160, 163, 184, 195, 208, 213, 239, 266, 270, 283, 356, 396, 448, 484, 511, 535, 623, 633, 684, 697, 708, 714, 718, 743, 766, 767, 776, 790, 801, 841, 874, 879, 886, 911, 931, 995, 1023, 1032, 1057, 1134, 1162, 1188, 1194, 1291, 1292, 1299, 1319, 1340, 1379, 1445, 1454, 1463, 1464, 1465, 1467, 1472, 1481, 1496, 1508, 1527, 1587, 1638, 1690, 1836, 3030, 3032, 3032, 3033, 3113, 3113, 3114, 3115, 3116, 3127, 3128, 3157, 3218, 3608, 3647
Zero-point energy: 154.3 kcal/mol
Entropy at 298.15 K (vibrations below 60 cm^-1 counted as 60): 614.4 J/(mol K)
Rotational constants (GHz): 0.953, 0.155, 0.139